## Vibrations of CS[C@@H]1O[C@@H]1C1CCC1, C7H12OS, computed (isolated molecules, harmonic)

Harmonic vibrations (cm^-1): 38, 54, 100, 138, 163, 170, 235, 344, 371, 443, 528, 631, 725, 745, 790, 798, 831, 913, 922, 938, 962, 979, 981, 996, 1049, 1074, 1116, 1152, 1207, 1207, 1245, 1259, 1262, 1272, 1287, 1291, 1327, 1339, 1361, 1476, 1481, 1484, 1492, 1493, 1520, 3049, 3051, 3055, 3070, 3093, 3105, 3119, 3123, 3127, 3136, 3141, 3154
Zero-point energy: 112.1 kcal/mol
Entropy at 298.15 K (vibrations below 60 cm^-1 counted as 60): 415.1 J/(mol K)
Rotational constants (GHz): 3.232, 0.729, 0.653